One bond to hydrogen stretched or pressed, calculated positions (Å) and forces (eV/Å, ±0.009). Atoms in the order of the SMILES, hydrogens last

molecule	bond	relaxed length (Å)	length (Å)	force on H, away from its neighbour (eV/Å)	energy above the relaxed shape (eV)
C=C[C@H](C[C@H](C=C)NC(C)=O)OC	C13–H30	1.09	1.21	-2.56	0.15
C=C/C=C(/C(=O)C1CC1)c1ccncc1	C3–H19	1.08	1.30	-4.14	0.55
CC(=O)O[C@H]1CC[C@H](O)CC1	O9–H21	0.96	1.05	-3.55	0.19
O/C=C/C=C\c1ccncc1	C3–H14	1.08	1.00	3.89	0.15

C=C[C@H](C[C@H](C=C)NC(C)=O)OC

Positions:
C1 -2.77 -0.52 -0.54
C2 -2.27 0.18 0.48
C3 -0.96 0.91 0.44
C4 0.10 0.19 1.27
C5 0.68 -1.02 0.55
C6 1.53 -1.91 1.42
C7 1.86 -1.69 2.69
N8 1.48 -0.60 -0.59
C9 1.10 -0.79 -1.88
C10 2.11 -0.35 -2.92
O11 0.03 -1.29 -2.20
O12 -1.08 2.21 0.98
C13 -1.89 3.05 0.20
H14 -3.71 -1.05 -0.44
H15 -2.24 -0.59 -1.48
H16 -2.79 0.23 1.43
H17 -0.62 0.98 -0.60
H18 0.89 0.91 1.50
H19 -0.35 -0.12 2.22
H20 -0.14 -1.61 0.13
H21 1.90 -2.79 0.91
H22 1.51 -0.82 3.23
H23 2.49 -2.39 3.22
H24 2.38 -0.20 -0.41
H25 1.59 0.19 -3.71
H26 2.56 -1.24 -3.36
H27 2.90 0.27 -2.51
H28 -1.87 4.04 0.66
H29 -1.50 3.12 -0.83
H30 -3.03 2.66 0.14

Forces:
C1 0.00 0.01 0.03
C2 0.02 0.02 -0.02
C3 -0.01 -0.06 -0.05
C4 0.00 -0.01 0.02
C5 0.01 0.00 -0.01
C6 0.01 -0.01 0.00
C7 0.00 -0.02 -0.02
N8 -0.05 -0.02 0.00
C9 0.00 0.00 0.00
C10 -0.02 0.00 -0.01
O11 0.01 0.01 0.00
O12 -0.16 0.10 -0.08
C13 -2.06 -0.82 -0.01
H14 0.00 -0.01 0.00
H15 0.00 0.00 0.00
H16 -0.01 -0.01 0.01
H17 0.00 0.00 0.02
H18 0.00 0.00 0.00
H19 0.01 0.01 -0.01
H20 0.01 0.00 0.00
H21 -0.01 0.01 0.01
H22 -0.01 0.02 0.01
H23 0.00 0.00 0.00
H24 0.04 0.02 0.01
H25 0.00 0.00 0.01
H26 0.00 0.00 0.00
H27 0.01 0.00 0.00
H28 -0.09 -0.04 0.01
H29 -0.10 -0.05 0.01
H30 2.41 0.86 0.09

C=C/C=C(/C(=O)C1CC1)c1ccncc1

Positions:
C1 1.57 -3.94 0.79
C2 0.97 -2.87 0.25
C3 0.75 -1.65 1.01
C4 0.21 -0.51 0.54
C5 0.04 0.63 1.51
O6 0.12 0.44 2.71
C7 -0.19 1.99 0.96
C8 0.35 3.14 1.78
C9 -1.11 2.89 1.77
C10 -0.20 -0.34 -0.87
C11 -1.53 -0.07 -1.20
C12 -1.88 0.08 -2.54
N13 -1.01 -0.02 -3.55
C14 0.26 -0.27 -3.22
C15 0.71 -0.43 -1.92
H16 1.92 -3.93 1.81
H17 1.72 -4.84 0.22
H18 0.62 -2.90 -0.77
H19 1.08 -1.66 2.27
H20 -0.21 2.10 -0.11
H21 0.74 3.98 1.23
H22 0.89 2.85 2.67
H23 -1.75 3.55 1.21
H24 -1.54 2.43 2.65
H25 -2.29 0.02 -0.43
H26 -2.91 0.28 -2.82
H27 0.96 -0.34 -4.05
H28 1.75 -0.63 -1.72

Forces:
C1 0.01 -0.04 -0.01
C2 0.07 0.00 0.25
C3 0.95 -0.10 3.45
C4 0.08 -0.03 0.31
C5 0.01 0.02 0.02
O6 -0.02 0.06 0.02
C7 0.00 -0.01 0.04
C8 0.01 -0.03 0.00
C9 -0.03 0.00 0.01
C10 0.00 -0.04 -0.01
C11 -0.01 0.00 0.01
C12 0.01 0.01 -0.02
N13 -0.03 0.01 0.02
C14 0.03 -0.01 -0.03
C15 0.03 0.00 0.00
H16 -0.02 0.02 -0.01
H17 0.00 0.00 -0.01
H18 -0.02 0.03 -0.01
H19 -1.07 0.09 -4.00
H20 0.00 0.00 -0.02
H21 0.00 0.02 -0.01
H22 -0.01 0.00 -0.01
H23 0.00 0.00 0.00
H24 0.01 0.01 -0.02
H25 0.00 0.00 0.00
H26 0.00 0.00 0.01
H27 -0.01 0.00 0.02
H28 -0.02 0.00 0.00

CC(=O)O[C@H]1CC[C@H](O)CC1

Positions:
C1 -0.43 -0.23 -4.03
C2 -0.76 -0.55 -2.60
O3 -1.46 -1.46 -2.23
O4 -0.16 0.32 -1.77
C5 -0.37 0.11 -0.36
C6 0.57 -0.96 0.16
C7 0.42 -1.10 1.67
C8 0.67 0.23 2.36
O9 0.45 0.15 3.77
C10 -0.27 1.30 1.83
C11 -0.13 1.44 0.32
H12 -0.94 -0.94 -4.68
H13 -0.75 0.78 -4.26
H14 0.64 -0.28 -4.18
H15 -1.41 -0.21 -0.22
H16 0.36 -1.91 -0.34
H17 1.59 -0.67 -0.09
H18 1.12 -1.85 2.05
H19 -0.59 -1.43 1.92
H20 1.70 0.55 2.17
H21 1.08 -0.60 4.16
H22 -1.29 1.01 2.09
H23 -0.07 2.25 2.33
H24 0.88 1.78 0.06
H25 -0.83 2.18 -0.06

Forces:
C1 -0.02 0.01 0.01
C2 0.01 0.01 -0.03
O3 -0.01 -0.01 0.01
O4 0.00 0.01 0.02
C5 -0.02 0.01 -0.03
C6 0.01 -0.01 0.01
C7 0.02 0.02 -0.01
C8 0.08 -0.12 -0.02
O9 2.02 -2.43 1.39
C10 0.00 0.01 0.02
C11 0.00 0.00 0.02
H12 0.01 0.01 0.00
H13 0.01 -0.02 0.00
H14 -0.01 0.00 0.00
H15 0.02 0.00 0.00
H16 0.00 0.00 -0.01
H17 0.00 -0.01 0.00
H18 0.00 0.01 0.00
H19 -0.02 0.00 0.00
H20 0.01 0.01 -0.01
H21 -2.10 2.51 -1.39
H22 -0.01 0.00 0.00
H23 0.00 0.01 0.00
H24 0.00 0.00 0.01
H25 -0.01 -0.01 0.00

O/C=C/C=C\c1ccncc1

Positions:
O1 -0.16 -2.34 -3.41
C2 -0.48 -1.07 -3.07
C3 -0.35 -0.63 -1.82
C4 -0.73 0.73 -1.46
C5 -0.61 1.32 -0.26
C6 0.00 0.76 0.95
C7 1.14 -0.04 0.95
C8 1.64 -0.52 2.15
N9 1.11 -0.25 3.34
C10 0.03 0.54 3.35
C11 -0.55 1.06 2.20
H12 -0.34 -2.48 -4.34
H13 -0.84 -0.43 -3.87
H14 -0.02 -1.26 -1.12
H15 -1.19 1.30 -2.25
H16 -1.03 2.32 -0.15
H17 1.65 -0.27 0.02
H18 2.53 -1.14 2.16
H19 -0.39 0.76 4.32
H20 -1.42 1.70 2.28

Forces:
O1 0.00 0.00 0.00
C2 -0.03 0.07 -0.07
C3 -1.23 2.32 -2.60
C4 -0.03 0.02 -0.08
C5 0.00 0.01 0.03
C6 0.01 -0.01 0.01
C7 -0.01 -0.01 0.00
C8 -0.01 0.02 -0.03
N9 -0.01 -0.01 0.00
C10 0.01 0.01 0.02
C11 -0.02 0.02 0.00
H12 0.01 0.00 0.02
H13 -0.01 0.00 -0.01
H14 1.30 -2.43 2.74
H15 0.00 0.02 0.00
H16 0.00 0.01 -0.01
H17 0.00 -0.01 0.00
H18 0.00 -0.01 0.00
H19 0.01 -0.01 -0.02
H20 0.01 -0.01 0.00